Computed electron affinities of radicals (gas phase, 298.15 K, from a machine-learned potential, ±0.02 eV)

radical: anion, electron affinity (eV)
C[C](CCBr)C(C)=O: CC(=O)[C-](C)CCBr, 1.867
CCCC(C)(C)[O]: CCCC(C)(C)[O-], 1.999
CCCC#CCC[O]: CCCC#CCC[O-], 2.017
CC(C[CH]C#N)[N+](=O)[O-]: CC(C[CH-]C#N)[N+](=O)[O-], 2.069
[CH2]C(=O)C(C)CCBr: [CH2-]C(=O)C(C)CCBr, 2.145
CSS[CH]C(N)=O: CSS[CH-]C(N)=O, 2.349
O=C(O)c1ccc([S])s1: O=C(O)c1ccc([S-])s1, 2.841
CSSCC([NH])=O: CSSCC([NH-])=O, 3.243